Geometry, computed (isolated molecules, Å, at the energy minimum):

45
C14H27N3O
H -3.52 0.16 -1.10
C -1.28 1.52 1.00
H -2.68 2.85 2.06
C -1.58 0.49 -0.12
H 2.22 -1.97 -1.41
H -1.15 -1.52 -0.76
C -3.66 1.54 0.58
C 1.28 -0.29 -0.42
H -0.85 2.42 0.56
H 2.88 -0.86 -3.39
H 0.32 -2.61 1.81
H -1.90 -2.54 1.34
C 0.81 -2.28 0.90
H 0.77 0.61 -0.75
H 4.14 -0.86 -0.80
H 2.47 2.23 -0.95
H 1.89 -2.31 1.09
H -4.67 1.42 0.96
N 0.39 -0.93 0.56
C 1.61 -1.11 -1.67
H -0.55 1.13 1.71
O 1.95 2.46 -0.16
H 1.67 1.51 1.49
H 2.80 -0.45 1.12
H 0.70 -1.49 -2.14
H -3.78 -1.78 0.10
C 2.57 0.19 0.27
C -1.01 -0.91 0.15
N 2.46 1.53 0.84
C -3.34 -1.01 0.73
H 4.07 0.90 -2.59
C -2.63 1.83 1.67
H -4.03 -0.84 1.56
C 3.74 0.16 -0.71
N 3.28 0.69 -1.99
C -1.96 -1.46 1.22
H 1.64 0.38 -3.24
H -1.26 0.87 -1.08
H -1.71 -1.00 2.18
C -3.12 0.28 -0.09
H -2.79 1.15 2.51
H 4.54 0.79 -0.32
H 0.59 -3.01 0.11
C 2.35 -0.23 -2.68
H -3.67 2.37 -0.14

Structure: CN([C@@H]1CCNC[C@H]1NO)[C@H]1CC[C@H]2CCC[C@H]21

34
C10H17F2NO3S
H -2.93 3.91 0.12
H 0.54 -1.47 2.32
O -0.56 0.84 0.23
O -2.00 1.86 -2.09
C -0.18 -1.02 1.64
H 0.19 2.75 0.47
H -1.04 -0.69 2.22
H 0.64 1.29 -2.17
S -1.50 2.80 -1.14
C 0.59 -2.49 -0.25
C -0.60 -2.06 0.60
H 0.28 -3.23 -0.98
N -2.57 2.97 0.09
C -1.25 -3.26 1.25
C 1.19 -1.28 -0.95
H -3.29 2.26 0.08
F -2.36 -2.89 1.95
H -1.37 -1.62 -0.05
H 1.34 -2.96 0.40
C 0.47 0.18 0.98
C 2.16 1.06 -0.63
H 2.63 1.70 0.12
C 1.04 1.84 -1.31
C -0.09 2.05 -0.32
H 2.42 -0.62 0.68
C 1.62 -0.20 0.05
H 2.92 0.80 -1.36
H -1.55 -4.03 0.54
F -0.40 -3.84 2.15
H 0.45 -0.86 -1.64
H 0.83 0.87 1.75
H 2.06 -1.58 -1.55
H 1.39 2.81 -1.67
O -1.10 4.11 -1.53

Structure: NS(=O)(=O)[C@@H]1CC[C@@H]2CC[C@@H](C(F)F)C[C@@H]2O1

34
C10H17F2NO3S
H -0.64 2.88 1.17
N 2.07 -3.29 -0.57
O 1.91 -1.71 1.30
H 1.68 0.84 1.36
H -1.97 -0.70 1.88
F -3.87 -0.15 1.98
C 1.58 1.38 0.42
H -0.09 -0.74 0.55
H -3.01 2.06 1.18
S 2.60 -1.88 0.06
O 0.69 -0.71 -1.36
C 2.06 -0.59 -1.09
H 0.04 1.86 -1.00
C 0.14 1.29 -0.06
H -3.62 0.28 -0.48
H 1.06 -3.33 -0.65
H 2.57 -0.86 -2.02
C -1.60 -0.29 -0.94
C -0.20 -0.15 -0.37
C 2.51 0.79 -0.63
H 3.54 0.73 -0.28
C -2.65 0.28 0.02
H -0.75 1.29 1.89
F -3.17 -1.87 0.83
C -2.29 1.71 0.43
H -2.41 2.35 -0.45
O 4.03 -1.92 0.00
H -1.81 -1.34 -1.16
H 2.51 1.43 -1.52
H -1.64 0.26 -1.88
H 1.86 2.42 0.61
C -2.84 -0.61 1.23
H 2.55 -3.55 -1.42
C -0.86 1.83 0.95

Structure: NS(=O)(=O)[C@@H]1CC[C@@H]2CC[C@H](C(F)F)C[C@H]2O1